Reaction enthalpies from bond strengths, computed (gas phase, 298.15 K, bond dissociation enthalpies in kJ/mol, ±3 kJ/mol)

NC(=O)c1ccc2c(N)c[nH]c2c1 + N -> NN + Nc1c[nH]c2cc(C=O)ccc12: ΔH 202.7 kJ/mol
  broken: N-C in NC(=O)c1ccc2c(N)c[nH]c2c1 407.1, N-H in N 448.6
  formed: N-N in NN 273.5, C-H in Nc1c[nH]c2cc(C=O)ccc12 379.5

C=CCC(=O)c1cccc(-c2ccccc2)c1 + O -> O=C(CO)c1cccc(-c2ccccc2)c1 + C=C: ΔH 50.7 kJ/mol
  broken: C-C in C=CCC(=O)c1cccc(-c2ccccc2)c1 395.0, O-H in O 496.4
  formed: C-O in O=C(CO)c1cccc(-c2ccccc2)c1 378.6, C-H in C=C 462.1